Calculated reaction enthalpies from bond strengths (gas phase, 298.15 K, bond dissociation enthalpies in kcal/mol, ±0.6 kcal/mol):

CC(C)c1cccc(C=O)c1 + chloromethane (CCl) -> methane (C) + CC(CCl)c1cccc(C=O)c1: ΔH -4.4 kcal/mol
  broken: H-C in CC(C)c1cccc(C=O)c1 101.6, C-Cl in chloromethane (CCl) 83.6
  formed: H-C in methane (C) 104.7, C-Cl in CC(CCl)c1cccc(C=O)c1 84.9